## Enthalpies of isomers (computed, gas phase, 298.15 K)

### C8H9BO4 (±0.2 kcal/mol)

{"isomer": "OB(O)[C@@H]1O[C@@H]1Oc1ccccc1", "relative_enthalpy_kcal_per_mol": 0.0}
{"isomer": "OB(O)[C@@H]1O[C@H]1Oc1ccccc1", "relative_enthalpy_kcal_per_mol": 0.9}

### C9H6N2O3 (±0.6 kcal/mol)

{"isomer": "CC(=O)c1cc(C#N)cc(C(=O)O)n1", "relative_enthalpy_kcal_per_mol": 0.0}
{"isomer": "O=Cc1cc2cccc([N+](=O)[O-])c2[nH]1", "relative_enthalpy_kcal_per_mol": 61.9}
{"isomer": "O=Cc1ccc2c([N+](=O)[O-])c[nH]c2c1", "relative_enthalpy_kcal_per_mol": 65.8}
{"isomer": "N#CCC(=O)c1cccc([N+](=O)[O-])c1", "relative_enthalpy_kcal_per_mol": 75.6}
{"isomer": "O=[N+]([O-])c1nc(-c2ccccc2)co1", "relative_enthalpy_kcal_per_mol": 85.2}
{"isomer": "O=[N+]([O-])c1ccc(-c2ccon2)cc1", "relative_enthalpy_kcal_per_mol": 98.0}

### C17H21N3OS (±0.9 kcal/mol)

{"isomer": "O=C(Cc1ccccn1)n1ccnc1CC[C@@H]1CCCCS1", "relative_enthalpy_kcal_per_mol": 0.0}
{"isomer": "CNc1nc(CC[C@@H]2CSc3ccncc3C2)ccc1OC", "relative_enthalpy_kcal_per_mol": 7.9}

### C10H17N (±0.2 kcal/mol)

{"isomer": "C=C[C@@H](N)C[C@H](C=C)C1CC1", "relative_enthalpy_kcal_per_mol": 0.0}
{"isomer": "C=C[C@@H](N)C[C@@H](C=C)C1CC1", "relative_enthalpy_kcal_per_mol": 0.3}

### C6H3F3 (±0.4 kcal/mol)

{"isomer": "C#CC=C=CC(F)(F)F", "relative_enthalpy_kcal_per_mol": 0.0}
{"isomer": "C#CCC#CC(F)(F)F", "relative_enthalpy_kcal_per_mol": 8.1}
{"isomer": "C#C[C@@H]1C=C1C(F)(F)F", "relative_enthalpy_kcal_per_mol": 22.0}

### C15H26BrN3 (±0.3 kcal/mol)

{"isomer": "Br[C@@H]1CNCC[C@@H]1/C=C/[C@H]1NCC[C@@H]2CCNC[C@@H]21", "relative_enthalpy_kcal_per_mol": 0.0}
{"isomer": "Br[C@@H]1CNCC[C@@H]1/C=C\\[C@@H]1NCC[C@@H]2CCNC[C@H]21", "relative_enthalpy_kcal_per_mol": 1.0}
{"isomer": "Br[C@@H]1CNCC[C@@H]1/C=C/[C@@H]1NCC[C@H]2CCNC[C@H]21", "relative_enthalpy_kcal_per_mol": 2.9}